Reaction energies, calculated (gas phase, 298.15 K, machine-learned potential, ±0.8 kcal/mol):

{"reaction": "COC(=O)C1NCCC1CNc1nc(SC)oc1O + methane (C) -> methyl formate (COC=O) + CSc1nc(NCC2CCNC2C)c(O)o1", "delta_h_kcal_per_mol": 12.6, "gibbs_energy_of_reaction_kcal_per_mol": 9.4}
{"reaction": "COC(=O)C1OCCS1 + chlorine (ClCl) -> COC(=O)C1OCC(Cl)S1 + hydrogen chloride (Cl)", "delta_h_kcal_per_mol": -27.9, "gibbs_energy_of_reaction_kcal_per_mol": -27.3}
{"reaction": "COC(=O)C1SCC(C)(S)C1(N)C=O + methylamine (CN) -> CN=CC1(N)C(C(=O)OC)SCC1(C)S + water (O)", "delta_h_kcal_per_mol": -6.8, "gibbs_energy_of_reaction_kcal_per_mol": -5.3}